Calculated bond dissociation enthalpies of O=Cc1nnc(O)s1 (gas phase, 298.15 K, ±1.9 kJ/mol)

bond  radicals formed        bond dissociation enthalpy (kJ/mol)
C-O   O=Cc1nn[c]s1 + [OH]    485
C-C   [CH]=O + Oc1nn[c]s1    413
C-H   O=[C]c1nnc(O)s1 + [H]  389
O-H   [O]c1nnc(C=O)s1 + [H]  364